# Proton affinities, computed (isolated molecules, 298.15 K, ±0.02 eV)

## OCC(CO)CF

| ion formed | atom | proton affinity (eV) |
| --- | --- | --- |
| OCC(C[OH2+])CF | O | 8.826 |

## O=COc1cscc1S

| ion formed | atom | proton affinity (eV) |
| --- | --- | --- |
| [OH+]=COc1cscc1S | O | 8.213 |
| O=COc1cscc1[SH2+] | S | 8.204 |
| O=C[OH+]c1cscc1S | O | 7.495 |

## CC(=O)OCC(N)=O

| ion formed | atom | proton affinity (eV) |
| --- | --- | --- |
| CC(=O)OCC(N)=[OH+] | O | 9.155 |

## N=C(CF)CC1CO1

| ion formed | atom | proton affinity (eV) |
| --- | --- | --- |
| [NH2+]=C(CF)CC1CO1 | N | 9.663 |